Conformers of CC(C)(C)O[C@H]1C[C@@H](CN)NCC[C@](Cl)(OC(F)(F)F)C1 (computed, isolated molecules, atoms numbered as in the SMILES, hydrogens last, machine-learned potential, ±0.1 kcal/mol):

conformer: shape, energy above the lowest (kcal/mol)
- 1: C1-C2-O5-C6 -176°; C2-O5-C6-C7 108°; C7-C8-C9-N10 -62°; C8-C9-N10-H37 -73°; C13-C14-O16-C17 160°, 0.00
- 2: C1-C2-O5-C6 62°; C2-O5-C6-C7 116°; C7-C8-C9-N10 -173°; C8-C9-N10-H37 48°; C13-C14-O16-C17 40°, 0.68
- 3: C1-C2-O5-C6 57°; C2-O5-C6-C7 126°; C7-C8-C9-N10 -180°; C8-C9-N10-H37 77°; C13-C14-O16-C17 -167°; hydrogen bond N11-H···N10 2.25 Å, 0.82
- 4: C1-C2-O5-C6 -62°; C2-O5-C6-C7 117°; C7-C8-C9-N10 -176°; C8-C9-N10-H37 76°; C13-C14-O16-C17 78°, 2.10
- 5: C1-C2-O5-C6 177°; C2-O5-C6-C7 125°; C7-C8-C9-N10 56°; C8-C9-N10-H37 56°; C13-C14-O16-C17 -167°, 2.92